## Calculated reaction enthalpies from bond strengths (gas phase, 298.15 K, bond dissociation enthalpies in kJ/mol, from a machine-learned potential, ±2 kJ/mol)

COC(=O)CO[SiH3] + chlorine, ClCl -> COC(=O)C(Cl)O[SiH3] + hydrogen chloride, Cl: ΔH -123 kJ/mol
  broken: C-H in COC(=O)CO[SiH3] 358, Cl-Cl in chlorine, ClCl 242
  formed: C-Cl in COC(=O)C(Cl)O[SiH3] 292, H-Cl in hydrogen chloride, Cl 431